**Computed bond lengths and angles (isolated molecules, atoms numbered as in the SMILES, hydrogens last)**

**CC(=O)C/C=C/OCc1ccc(C)cc1**

| bond | length (Å) |
| --- | --- |
| C1-C2 | 1.508 |
| C2=O3 | 1.211 |
| C2-C4 | 1.522 |
| C4-C5 | 1.499 |
| C5=C6 | 1.335 |
| C6-O7 | 1.358 |
| O7-C8 | 1.420 |
| C8-C9 | 1.509 |
| C9:C10 | 1.392 |
| C10:C11 | 1.390 |
| C11:C12 | 1.395 |
| C12-C13 | 1.503 |
| C12:C14 | 1.394 |
| C14:C15 | 1.391 |
| C15:C9 | 1.391 |
| C1-H16 | 1.091 |
| C1-H17 | 1.092 |
| C1-H18 | 1.086 |
| C4-H19 | 1.089 |
| C4-H20 | 1.095 |
| C5-H21 | 1.081 |
| C6-H22 | 1.082 |
| C8-H23 | 1.094 |
| C8-H24 | 1.089 |
| C10-H25 | 1.082 |
| C11-H26 | 1.082 |
| C13-H27 | 1.089 |
| C13-H28 | 1.091 |
| C13-H29 | 1.088 |
| C14-H30 | 1.083 |
| C15-H31 | 1.084 |

| angle | value (degrees) |
| --- | --- |
| C1-C2-O3 | 121.9 |
| C1-C2-C4 | 117.2 |
| O3-C2-C4 | 120.9 |
| C2-C4-C5 | 112.8 |
| C4-C5-C6 | 121.4 |
| C5-C6-O7 | 127.8 |
| C6-O7-C8 | 116.4 |
| O7-C8-C9 | 113.3 |
| C8-C9-C10 | 120.9 |
| C8-C9-C15 | 120.3 |
| C10-C9-C15 | 118.8 |
| C9-C10-C11 | 120.4 |
| C10-C11-C12 | 121.2 |
| C11-C12-C13 | 121.0 |

**CC(=O)C/C=C\OCc1ccc(C)cc1**

| bond | length (Å) |
| --- | --- |
| C1-C2 | 1.506 |
| C2=O3 | 1.212 |
| C2-C4 | 1.520 |
| C4-C5 | 1.500 |
| C5=C6 | 1.332 |
| C6-O7 | 1.363 |
| O7-C8 | 1.431 |
| C8-C9 | 1.500 |
| C9:C10 | 1.393 |
| C10:C11 | 1.391 |
| C11:C12 | 1.394 |
| C12-C13 | 1.503 |
| C12:C14 | 1.395 |
| C14:C15 | 1.389 |
| C15:C9 | 1.394 |
| C1-H16 | 1.091 |
| C1-H17 | 1.086 |
| C1-H18 | 1.091 |
| C4-H19 | 1.089 |
| C4-H20 | 1.090 |
| C5-H21 | 1.082 |
| C6-H22 | 1.086 |
| C8-H23 | 1.087 |
| C8-H24 | 1.094 |
| C10-H25 | 1.083 |
| C11-H26 | 1.082 |
| C13-H27 | 1.091 |
| C13-H28 | 1.088 |
| C13-H29 | 1.088 |
| C14-H30 | 1.082 |
| C15-H31 | 1.083 |

| angle | value (degrees) |
| --- | --- |
| C1-C2-O3 | 122.3 |
| C1-C2-C4 | 116.4 |
| O3-C2-C4 | 121.3 |
| C2-C4-C5 | 109.6 |
| C4-C5-C6 | 124.4 |
| C5-C6-O7 | 122.5 |
| C6-O7-C8 | 113.8 |
| O7-C8-C9 | 111.1 |
| C8-C9-C10 | 121.1 |
| C8-C9-C15 | 120.1 |
| C10-C9-C15 | 118.6 |
| C9-C10-C11 | 120.6 |
| C10-C11-C12 | 120.9 |
| C11-C12-C13 | 120.8 |

**CC(=O)C/C=C\OCc1ccc(N)cc1**

| bond | length (Å) |
| --- | --- |
| C1-C2 | 1.506 |
| C2=O3 | 1.211 |
| C2-C4 | 1.520 |
| C4-C5 | 1.501 |
| C5=C6 | 1.333 |
| C6-O7 | 1.361 |
| O7-C8 | 1.431 |
| C8-C9 | 1.499 |
| C9:C10 | 1.396 |
| C10:C11 | 1.385 |
| C11:C12 | 1.399 |
| C12-N13 | 1.394 |
| C12:C14 | 1.395 |
| C14:C15 | 1.389 |
| C15:C9 | 1.391 |
| C1-H16 | 1.090 |
| C1-H17 | 1.091 |
| C1-H18 | 1.086 |
| C4-H19 | 1.088 |
| C4-H20 | 1.090 |
| C5-H21 | 1.080 |
| C6-H22 | 1.084 |
| C8-H23 | 1.093 |
| C8-H24 | 1.088 |
| C10-H25 | 1.083 |
| C11-H26 | 1.082 |
| N13-H27 | 1.006 |
| N13-H28 | 1.006 |
| C14-H29 | 1.082 |
| C15-H30 | 1.083 |

| angle | value (degrees) |
| --- | --- |
| C1-C2-O3 | 122.3 |
| C1-C2-C4 | 116.1 |
| O3-C2-C4 | 121.5 |
| C2-C4-C5 | 109.5 |
| C4-C5-C6 | 123.9 |
| C5-C6-O7 | 121.9 |
| C6-O7-C8 | 114.2 |
| O7-C8-C9 | 112.4 |
| C8-C9-C10 | 120.3 |
| C8-C9-C15 | 121.5 |
| C10-C9-C15 | 118.2 |
| C9-C10-C11 | 121.1 |
| C10-C11-C12 | 120.4 |
| C11-C12-N13 | 120.4 |

**CC(=O)C/C=C/OCc1ccc([N+](=O)[O-])cc1**

| bond | length (Å) |
| --- | --- |
| C1-C2 | 1.507 |
| C2=O3 | 1.210 |
| C2-C4 | 1.519 |
| C4-C5 | 1.492 |
| C5=C6 | 1.333 |
| C6-O7 | 1.361 |
| O7-C8 | 1.415 |
| C8-C9 | 1.509 |
| C9:C10 | 1.393 |
| C10:C11 | 1.388 |
| C11:C12 | 1.385 |
| C12-N13 | 1.468 |
| N13=O14 | 1.222 |
| N13-O15 | 1.222 |
| C12:C16 | 1.387 |
| C16:C17 | 1.387 |
| C17:C9 | 1.394 |
| C1-H18 | 1.091 |
| C1-H19 | 1.090 |
| C1-H20 | 1.085 |
| C4-H21 | 1.092 |
| C4-H22 | 1.096 |
| C5-H23 | 1.080 |
| C6-H24 | 1.082 |
| C8-H25 | 1.089 |
| C8-H26 | 1.093 |
| C10-H27 | 1.082 |
| C11-H28 | 1.078 |
| C16-H29 | 1.078 |
| C17-H30 | 1.081 |

| angle | value (degrees) |
| --- | --- |
| C1-C2-O3 | 122.2 |
| C1-C2-C4 | 115.9 |
| O3-C2-C4 | 121.9 |
| C2-C4-C5 | 113.2 |
| C4-C5-C6 | 121.5 |
| C5-C6-O7 | 127.8 |
| C6-O7-C8 | 116.2 |
| O7-C8-C9 | 113.3 |
| C8-C9-C10 | 119.9 |
| C8-C9-C17 | 120.5 |
| C10-C9-C17 | 119.6 |
| C9-C10-C11 | 120.7 |
| C10-C11-C12 | 118.3 |
| C11-C12-N13 | 118.8 |

**CC(=O)C/C=C\OCc1ccco1**

| bond | length (Å) |
| --- | --- |
| C1-C2 | 1.506 |
| C2=O3 | 1.211 |
| C2-C4 | 1.521 |
| C4-C5 | 1.501 |
| C5=C6 | 1.332 |
| C6-O7 | 1.365 |
| O7-C8 | 1.426 |
| C8-C9 | 1.482 |
| C9:C10 | 1.357 |
| C10:C11 | 1.431 |
| C11:C12 | 1.355 |
| C12:O13 | 1.359 |
| O13:C9 | 1.365 |
| C1-H14 | 1.091 |
| C1-H15 | 1.090 |
| C1-H16 | 1.085 |
| C4-H17 | 1.088 |
| C4-H18 | 1.090 |
| C5-H19 | 1.081 |
| C6-H20 | 1.084 |
| C8-H21 | 1.093 |
| C8-H22 | 1.086 |
| C10-H23 | 1.076 |
| C11-H24 | 1.075 |
| C12-H25 | 1.074 |

| angle | value (degrees) |
| --- | --- |
| C1-C2-O3 | 122.3 |
| C1-C2-C4 | 116.4 |
| O3-C2-C4 | 121.4 |
| C2-C4-C5 | 110.0 |
| C4-C5-C6 | 124.1 |
| C5-C6-O7 | 121.8 |
| C6-O7-C8 | 114.6 |
| O7-C8-C9 | 112.4 |
| C8-C9-C10 | 133.0 |
| C8-C9-O13 | 116.8 |
| C10-C9-O13 | 110.1 |
| C9-C10-C11 | 106.4 |
| C10-C11-C12 | 106.0 |
| C11-C12-O13 | 110.7 |